# Calculated deprotonation enthalpies of C#Cc1ccnc(CCl)n1 (isolated molecules, 298.15 K, from a machine-learned potential, ±0.5 kcal/mol)

ion formed: atom | deprotonation enthalpy (kcal/mol)
[C-]#Cc1ccnc(CCl)n1: C | 358.2